**Bond lengths and angles, computed (isolated molecules, atoms numbered as in the SMILES, hydrogens last)**

CP(C)[C@@](O)(c1ccccc1)[C@@]1(B(O)O)[C@H](C=O)SCC[C@H]1NN

| bond | length (Å) |
| --- | --- |
| C1-P2 | 1.836 |
| P2-C3 | 1.831 |
| P2-C4 | 1.922 |
| C4-O5 | 1.417 |
| C4-C6 | 1.525 |
| C6:C7 | 1.398 |
| C7:C8 | 1.392 |
| C8:C9 | 1.389 |
| C9:C10 | 1.390 |
| C10:C11 | 1.389 |
| C4-C12 | 1.580 |
| C12-B13 | 1.623 |
| B13-O14 | 1.354 |
| B13-O15 | 1.368 |
| C12-C16 | 1.564 |
| C16-C17 | 1.520 |
| C17=O18 | 1.206 |
| C16-S19 | 1.827 |
| S19-C20 | 1.817 |
| C20-C21 | 1.517 |
| C21-C22 | 1.527 |
| C22-N23 | 1.462 |
| N23-N24 | 1.433 |
| C11:C6 | 1.395 |
| C22-C12 | 1.558 |

| angle | value (degrees) |
| --- | --- |
| C1-P2-C3 | 97.1 |
| C1-P2-C4 | 103.5 |
| C3-P2-C4 | 100.2 |
| P2-C4-O5 | 108.7 |
| P2-C4-C6 | 105.6 |
| P2-C4-C12 | 111.9 |
| O5-C4-C6 | 106.3 |
| O5-C4-C12 | 112.4 |
| C6-C4-C12 | 111.6 |
| C4-C6-C7 | 121.6 |
| C4-C6-C11 | 120.0 |
| C7-C6-C11 | 118.3 |
| C6-C7-C8 | 120.9 |
| C7-C8-C9 | 120.3 |

CO[C@@]1(C=O)S[C@H](CCO)C[C@]1(CCO)[Si](C)(C)CB(O)O

| bond | length (Å) |
| --- | --- |
| C1-O2 | 1.421 |
| O2-C3 | 1.417 |
| C3-C4 | 1.522 |
| C4=O5 | 1.207 |
| C3-S6 | 1.821 |
| S6-C7 | 1.816 |
| C7-C8 | 1.519 |
| C8-C9 | 1.519 |
| C9-O10 | 1.418 |
| C7-C11 | 1.521 |
| C11-C12 | 1.562 |
| C12-C13 | 1.547 |
| C13-C14 | 1.521 |
| C14-O15 | 1.419 |
| C12-Si16 | 1.933 |
| Si16-C17 | 1.878 |
| Si16-C18 | 1.868 |
| Si16-C19 | 1.880 |
| C19-B20 | 1.566 |
| B20-O21 | 1.365 |
| B20-O22 | 1.368 |
| C12-C3 | 1.580 |

| angle | value (degrees) |
| --- | --- |
| C1-O2-C3 | 115.0 |
| O2-C3-C4 | 107.5 |
| O2-C3-S6 | 112.3 |
| O2-C3-C12 | 108.1 |
| C4-C3-S6 | 109.4 |
| C4-C3-C12 | 112.4 |
| S6-C3-C12 | 107.2 |
| C3-C4-O5 | 125.2 |
| C3-S6-C7 | 89.2 |
| S6-C7-C8 | 111.8 |
| S6-C7-C11 | 103.0 |
| C8-C7-C11 | 113.4 |
| C7-C8-C9 | 113.1 |
| C8-C9-O10 | 112.3 |

CSc1cccnc1/C(=C/C1(Br)CCNCC1)CCOC(C)=O

| bond | length (Å) |
| --- | --- |
| C1-S2 | 1.798 |
| S2-C3 | 1.762 |
| C3:C4 | 1.392 |
| C4:C5 | 1.390 |
| C5:C6 | 1.385 |
| C6:N7 | 1.336 |
| N7:C8 | 1.333 |
| C8-C9 | 1.490 |
| C9=C10 | 1.340 |
| C10-C11 | 1.504 |
| C11-Br12 | 1.998 |
| C11-C13 | 1.529 |
| C13-C14 | 1.518 |
| C14-N15 | 1.459 |
| N15-C16 | 1.459 |
| C16-C17 | 1.520 |
| C9-C18 | 1.502 |
| C18-C19 | 1.523 |
| C19-O20 | 1.437 |
| O20-C21 | 1.346 |
| C21-C22 | 1.499 |
| C21=O23 | 1.204 |
| C8:C3 | 1.411 |
| C17-C11 | 1.529 |

| angle | value (degrees) |
| --- | --- |
| C1-S2-C3 | 101.6 |
| S2-C3-C4 | 123.5 |
| S2-C3-C8 | 118.9 |
| C4-C3-C8 | 117.6 |
| C3-C4-C5 | 119.4 |
| C4-C5-C6 | 118.7 |
| C5-C6-N7 | 122.8 |
| C6-N7-C8 | 118.8 |
| N7-C8-C9 | 115.2 |
| N7-C8-C3 | 122.6 |
| C9-C8-C3 | 122.2 |
| C8-C9-C10 | 117.5 |
| C8-C9-C18 | 115.5 |
| C10-C9-C18 | 126.9 |

CSc1cccnc1/C(=C\C1(Br)CCNCC1)CCOC(C)=O

| bond | length (Å) |
| --- | --- |
| C1-S2 | 1.809 |
| S2-C3 | 1.767 |
| C3:C4 | 1.393 |
| C4:C5 | 1.385 |
| C5:C6 | 1.389 |
| C6:N7 | 1.333 |
| N7:C8 | 1.340 |
| C8-C9 | 1.491 |
| C9=C10 | 1.338 |
| C10-C11 | 1.495 |
| C11-Br12 | 2.003 |
| C11-C13 | 1.530 |
| C13-C14 | 1.518 |
| C14-N15 | 1.458 |
| N15-C16 | 1.459 |
| C16-C17 | 1.521 |
| C9-C18 | 1.509 |
| C18-C19 | 1.520 |
| C19-O20 | 1.441 |
| O20-C21 | 1.342 |
| C21-C22 | 1.499 |
| C21=O23 | 1.207 |
| C8:C3 | 1.402 |
| C17-C11 | 1.522 |

| angle | value (degrees) |
| --- | --- |
| C1-S2-C3 | 100.1 |
| S2-C3-C4 | 121.5 |
| S2-C3-C8 | 120.2 |
| C4-C3-C8 | 118.2 |
| C3-C4-C5 | 119.2 |
| C4-C5-C6 | 118.3 |
| C5-C6-N7 | 123.4 |
| C6-N7-C8 | 118.3 |
| N7-C8-C9 | 116.1 |
| N7-C8-C3 | 122.5 |
| C9-C8-C3 | 121.2 |
| C8-C9-C10 | 126.1 |
| C8-C9-C18 | 113.8 |
| C10-C9-C18 | 120.0 |